# Computed tautomers (isolated molecules, 298.15 K, ±1.5 kJ/mol)

tautomer A,tautomer B,ΔH (A to B) (kJ/mol),ΔG (A to B) (kJ/mol)
C=C(O)NC(C)(C)CO,CC(=O)NC(C)(C)CO,-115.5,-119.0
CC(O)=NC(C)(C)CO,CC(=O)NC(C)(C)CO,-62.8,-64.5
CN(C)CC(=O)CC#N,CN(C)CC(O)=CC#N,4.7,8.0
CN(C)C=C(O)CC#N,CN(C)CC(O)=CC#N,-16.3,-13.8
CN(C)C1=C(O)NC1,CN(C)C1CNC1=O,-128.1,-125.6
CN(C)C1CN=C1O,CN(C)C1CNC1=O,-66.8,-67.8
OC#CC=CB(O)O,O=C=CC=CB(O)O,-135.8,-132.0
NCc1nnc[nH]1,NCc1nc[nH]n1,-17.0,-17.8
NCc1ncn[nH]1,NCc1nc[nH]n1,6.7,5.4
CC(CCl)=[N+]([O-])O,CC(CCl)[N+](=O)[O-],-47.0,-43.8
Oc1ccccc1CF,O=C1C=CC=CC1CF,79.3,78.1
O=C1CC=CC=C1CF,O=C1C=CC=CC1CF,10.2,11.5
C1=NC2CCN=C2S1,c1nc2c(s1)NCC2,-13.4,-13.9
CCC(Cl)C=C(O)O,CCC(Cl)CC(=O)O,-100.4,-101.6
ONC(O)=CCF,O=C(CCF)NO,-89.9,-90.4
ON=C(O)CCF,O=C(CCF)NO,-9.1,-8.6
O=NC(O)CCF,O=C(CCF)NO,-102.5,-102.4
CC=C(O)Br,CCC(=O)Br,-82.3,-78.9
COCN=C(O)C=CO,COCNC(=O)CC=O,-36.5,-42.7
COCNC(O)=CC=O,COCNC(=O)CC=O,-11.0,-16.1
COCNC(=O)C=CO,COCNC(=O)CC=O,12.3,8.1
COCN=C(O)CC=O,COCNC(=O)CC=O,-51.5,-54.4